Conformers, calculated (gas phase, atoms numbered as in the SMILES, hydrogens last, ±0.004 eV)

CC/N=C/CN

conformer: shape | ΔE (eV)
1: C1-C2-N3-C4 -120°; N3-C4-C5-N6 0°; C4-C5-N6-H15 56° | 0.000
2: C1-C2-N3-C4 -118°; N3-C4-C5-N6 -123°; C4-C5-N6-H15 -171° | 0.041
3: C1-C2-N3-C4 179°; N3-C4-C5-N6 0°; C4-C5-N6-H15 -56° | 0.082

CC/N=C\CN

1: C1-C2-N3-C4 -104°; N3-C4-C5-N6 171°; C4-C5-N6-H15 176° | 0.000
2: C1-C2-N3-C4 118°; N3-C4-C5-N6 -176°; C4-C5-N6-H15 -59° | 0.003
3: C1-C2-N3-C4 137°; N3-C4-C5-N6 -177°; C4-C5-N6-H15 69° | 0.005
4: C1-C2-N3-C4 -86°; N3-C4-C5-N6 -132°; C4-C5-N6-H15 -62° | 0.014
5: C1-C2-N3-C4 -107°; N3-C4-C5-N6 -76°; C4-C5-N6-H15 -55° | 0.059

C#CCN[C@H](C(=O)O)[S@](C)=O

1: C2-C3-N4-C5 -58°; C3-N4-C5-C6 -98°; N4-C5-C6-O7 173°; C5-C6-O8-H17 1°; N4-C5-S9-C10 78°; hydrogen bond N4-H···O11 2.03 Å; hydrogen bond O8-H···N4 1.92 Å | 0.000
2: C2-C3-N4-C5 64°; C3-N4-C5-C6 -109°; N4-C5-C6-O7 176°; C5-C6-O8-H17 5°; N4-C5-S9-C10 80°; hydrogen bond N4-H···O11 2.01 Å; hydrogen bond O8-H···N4 1.95 Å | 0.002
3: C2-C3-N4-C5 -180°; C3-N4-C5-C6 -99°; N4-C5-C6-O7 173°; C5-C6-O8-H17 1°; N4-C5-S9-C10 76°; hydrogen bond N4-H···O11 2.06 Å; hydrogen bond O8-H···N4 1.92 Å | 0.041
4: C2-C3-N4-C5 61°; C3-N4-C5-C6 -143°; N4-C5-C6-O7 1°; C5-C6-O8-H17 180°; N4-C5-S9-C10 61° | 0.044
5: C2-C3-N4-C5 178°; C3-N4-C5-C6 -60°; N4-C5-C6-O7 105°; C5-C6-O8-H17 -14°; N4-C5-S9-C10 178°; hydrogen bond O8-H···O11 1.73 Å | 0.091